Reaction thermochemistry, computed (gas phase, 298.15 K, ±0.6 kcal/mol)

reaction	ΔH (kcal/mol)	ΔG (kcal/mol)
COC(=O)CN=CCF + hydrogen ([H][H]) -> COC(=O)CNCCF	-24.7	-15.5